Relaxed molecules, calculated positions (bohr). Atoms in no particular order

atom,x (bohr),y (bohr),z (bohr)
C1,-1.450,-4.271,2.315
H2,0.398,-4.665,7.959
C3,-0.778,-0.426,4.601
H4,3.000,5.934,-8.483
H5,-0.635,0.580,6.377
C6,-0.729,-0.378,0.043
O7,1.024,2.581,-7.477
H8,3.085,2.943,-1.344
H9,4.637,2.379,-5.771
C10,-1.232,-3.027,4.623
C11,-0.413,0.971,-2.389
C12,-1.450,-4.437,7.078
H13,-0.220,2.908,2.352
H14,-2.654,-3.429,8.410
H15,-1.236,0.081,-4.041
C16,-0.530,0.888,2.346
C17,-1.210,-2.962,0.048
C18,1.729,2.671,-2.860
C19,2.734,3.073,-5.462
C20,1.793,5.139,-7.037
H21,0.325,6.337,-6.273
H22,-1.824,-6.280,2.288
H23,-1.402,-3.958,-1.730
H24,-2.243,-6.311,6.784
O25,-0.716,3.665,-2.363

Bonds of each atom but hydrogen, with their lengths:
C1: C10 2.631, C17 2.629, H22 2.044
C3: H5 2.046, C10 2.640, C16 2.622
C6: C11 2.799, C16 2.636, C17 2.628
O7: C19 2.688, C20 2.707
C10: C1 2.631, C3 2.640, C12 2.839
C11: C6 2.799, H15 2.049, C18 2.775, O25 2.711
C12: H2 2.060, C10 2.839, H14 2.059, H24 2.056
C16: C3 2.622, C6 2.636, H13 2.044
C17: C1 2.629, C6 2.628, H23 2.047
C18: H8 2.052, C11 2.775, C19 2.818, O25 2.686
C19: O7 2.688, H9 2.049, C18 2.818, C20 2.763
C20: H4 2.044, O7 2.707, C19 2.763, H21 2.043
O25: C11 2.711, C18 2.686

Aromatic bonds: C1:C10, C1:C17, C3:C10, C3:C16, C6:C16, C6:C17

SMILES: Cc1ccc([C@H]2O[C@@H]2[C@@H]2CO2)cc1

Atoms in the order of the SMILES: C12, C10, C1, C17, C6, C11, O25, C18, C19, C20, O7, C16, C3

---

atom,x (bohr),y (bohr),z (bohr)
O1,-1.238,1.668,0.233
H2,-2.161,5.279,-0.556
C3,-0.814,-1.132,4.523
H4,-4.479,0.483,-3.030
O5,1.731,-4.526,1.871
H6,1.130,4.636,-0.732
H7,3.109,1.192,-2.521
C8,-3.635,-1.386,-3.195
H9,5.841,1.217,0.799
C10,2.825,-0.248,-1.077
H11,-0.853,-2.484,6.073
S12,-0.651,-3.035,1.720
H13,-4.438,-2.620,-1.754
H14,3.443,-2.048,-1.865
C15,-0.751,3.916,-1.160
N16,4.140,0.468,1.233
H17,-0.934,3.589,-3.187
O18,-0.958,-1.272,-3.001
H19,0.822,0.099,4.632
H20,-4.027,-2.163,-5.052
H21,-2.551,-0.037,4.475
H22,4.467,-1.124,2.245
C23,-0.015,-0.468,-0.671

Bonds of each atom but hydrogen, with their lengths:
O1: C15 2.689, C23 2.622
C3: H11 2.057, S12 3.392, H19 2.050, H21 2.054
O5: S12 2.814
C8: H4 2.057, H13 2.060, O18 2.686, H20 2.051
C10: H7 2.059, H14 2.060, N16 2.753, C23 2.877
S12: C3 3.392, O5 2.814, C23 3.565
C15: O1 2.689, H2 2.052, H6 2.059, H17 2.061
N16: H9 1.909, C10 2.753, H22 1.915
O18: C8 2.686, C23 2.639
C23: O1 2.622, C10 2.877, S12 3.565, O18 2.639

Double bond: O5=S12

SMILES: COC(CN)(OC)[S@](C)=O

Atoms in the order of the SMILES: C15, O1, C23, C10, N16, O18, C8, S12, C3, O5